# Calculated conformers (isolated molecules, atoms numbered as in the SMILES, hydrogens last, from a machine-learned potential, ±0.004 eV)

## C#CCC(=O)[C@H](O)Cl

conformer: shape | energy above the lowest (eV)
1: C2-C3-C4-O5 -143°; C3-C4-C6-O7 -170°; C4-C6-O7-H13 -23°; hydrogen bond O7-H···O5 2.06 Å | 0.000
2: C2-C3-C4-O5 3°; C3-C4-C6-O7 -165°; C4-C6-O7-H13 -23°; hydrogen bond O7-H···O5 2.06 Å | 0.055
3: C2-C3-C4-O5 150°; C3-C4-C6-O7 66°; C4-C6-O7-H13 -56° | 0.125

13
C#CCC(=O)[C@H](O)Cl conformer 1, 0.000 eV
C 0.571 2.483 -0.850
C 0.862 1.492 -0.232
C 1.184 0.288 0.526
C -0.008 -0.622 0.743
O -0.175 -1.229 1.773
C -1.003 -0.835 -0.394
O -2.110 -1.495 0.033
Cl -0.047 -1.786 -1.626
H 0.327 3.361 -1.395
H 1.585 0.535 1.507
H 1.938 -0.293 -0.009
H -1.274 0.081 -0.907
H -1.851 -1.980 0.831

13
C#CCC(=O)[C@H](O)Cl conformer 2, 0.055 eV
C -2.508 0.207 -1.970
C -1.445 0.390 -1.437
C -0.160 0.608 -0.791
C 0.127 -0.366 0.329
O -0.588 -1.281 0.648
C 1.430 -0.164 1.106
O 1.734 -1.260 1.848
Cl 1.123 1.310 2.135
H -3.447 0.042 -2.435
H 0.654 0.515 -1.517
H -0.091 1.618 -0.384
H 2.271 0.111 0.477
H 0.899 -1.730 1.993

13
C#CCC(=O)[C@H](O)Cl conformer 3, 0.125 eV
C 1.250 0.700 1.956
C 0.728 -0.160 1.292
C 0.102 -1.204 0.487
C -0.293 -0.813 -0.934
O -0.295 -1.633 -1.816
C -0.735 0.618 -1.234
O 0.255 1.554 -1.073
Cl -2.176 0.941 -0.184
H 1.705 1.449 2.556
H -0.817 -1.529 0.980
H 0.755 -2.070 0.403
H -1.088 0.664 -2.258
H 0.609 1.482 -0.176

## C#CCC(=O)[C@H](O)P(C)C

1: C2-C3-C4-O5 -142°; C3-C4-C6-O7 -173°; C4-C6-O7-H15 -9°; C4-C6-P8-C9 173°; hydrogen bond O7-H···O5 2.00 Å | 0.000
2: C2-C3-C4-O5 8°; C3-C4-C6-O7 -168°; C4-C6-O7-H15 -9°; C4-C6-P8-C9 174°; hydrogen bond O7-H···O5 1.99 Å | 0.043
3: C2-C3-C4-O5 73°; C3-C4-C6-O7 -175°; C4-C6-O7-H15 -4°; C4-C6-P8-C9 70°; hydrogen bond O7-H···O5 1.99 Å | 0.044
4: C2-C3-C4-O5 -19°; C3-C4-C6-O7 -176°; C4-C6-O7-H15 -3°; C4-C6-P8-C9 172°; hydrogen bond O7-H···O5 1.98 Å | 0.045